# Geometry, computed (isolated molecules, Å, at the energy minimum)

26
C10H13NOSi
C 3.035 -0.531 0.895
H -1.488 -0.553 1.182
C -0.714 0.028 0.681
C -1.453 -1.064 -1.392
C 1.954 -2.678 0.799
H 2.013 -3.756 0.780
H -0.187 -2.650 0.694
C 0.713 -2.054 0.756
H -3.284 3.669 -0.383
H 3.934 0.066 0.954
O -0.141 0.905 -1.528
C -2.390 1.148 -0.858
H -0.663 1.008 1.155
H -1.421 3.543 -1.887
H 4.082 -2.405 0.902
H 0.689 0.433 -1.392
H -3.114 0.828 -0.108
C -1.152 0.255 -0.780
C 3.118 -1.918 0.867
H 1.728 1.173 0.886
C 1.792 0.092 0.854
Si -2.006 2.983 -0.660
H -2.867 1.021 -1.832
N -1.701 -2.100 -1.844
C 0.618 -0.661 0.782
H -1.095 3.221 0.477

Structure: N#C[C@@](O)(C[SiH3])Cc1ccccc1

28
C9H15O3P
H 0.826 -2.844 -1.506
H -3.085 -3.912 1.198
H 1.312 -2.978 0.209
O 0.577 -1.182 -0.303
P 0.484 3.296 0.493
H 2.451 4.587 1.063
O -0.410 -0.962 -2.316
H 2.896 3.234 -0.001
C -1.135 -3.032 1.340
C -0.801 -3.167 -0.134
H 2.551 2.955 1.719
H -3.074 -2.163 1.332
O -0.270 -2.913 2.178
C 2.273 3.536 0.841
C -2.596 -3.074 1.695
H -0.321 1.573 -1.883
C 0.560 -2.607 -0.479
H 0.538 5.138 -1.055
C 0.525 1.542 0.069
C 0.044 -0.468 -1.309
H -0.640 3.936 -1.565
H 1.090 3.654 -1.862
H 0.888 0.880 0.849
H -2.720 -3.147 2.770
H -1.574 -2.701 -0.746
C 0.071 0.987 -1.063
H -0.824 -4.235 -0.370
C 0.363 4.068 -1.163

Structure: CC(=O)CCOC(=O)/C=C/P(C)C

39
C14H16ClN5O3
H 1.350 -0.361 3.456
N -0.689 -1.533 -0.829
H 2.846 -1.984 -0.035
H 1.480 -1.143 -0.252
C -1.228 0.858 -3.552
N 0.275 3.400 0.450
H -0.787 -2.972 -3.144
C -1.046 0.284 -2.314
H -1.325 1.931 -3.630
C -1.089 -1.338 -4.529
C 0.219 2.262 2.951
H -1.393 0.465 -5.656
N 0.350 4.186 1.523
C 1.047 -0.774 2.489
H -1.580 -0.213 3.315
C -1.368 -0.382 2.254
H -1.471 -1.306 -0.229
O -1.008 1.093 -1.164
N 1.974 -1.729 0.412
H 3.035 -1.434 2.185
H 0.632 -1.766 2.669
H -2.093 0.177 1.663
H -1.490 -1.444 2.045
C 0.190 2.088 0.618
H 0.394 4.320 3.564
C 0.226 1.285 -0.650
C -1.256 0.033 -4.676
N -0.019 0.013 1.858
Cl 0.133 1.695 4.573
O 1.247 0.894 -1.139
C 0.332 3.637 2.729
H 0.402 -2.906 -0.226
C 2.268 -0.925 1.601
C -0.909 -1.095 -2.144
H 2.659 0.067 1.345
C -0.916 -1.909 -3.269
O -0.443 -2.915 -0.713
C 0.150 1.419 1.854
H -1.099 -1.977 -5.400

Structure: CN(CCN)c1c(Cl)cnnc1C(=O)Oc1ccccc1NO

18
C5H10N2O
O -2.163 0.852 -0.324
N 0.063 0.291 -0.066
H -0.765 0.948 2.384
H 2.568 1.099 -1.010
H -3.161 1.231 2.107
H 1.458 -0.290 -2.801
C 1.528 -0.635 -1.765
C -1.263 0.478 0.389
C 2.695 0.020 -1.050
H -1.008 -0.750 2.103
C -1.419 0.236 1.877
H 2.772 -0.338 -0.025
H -3.351 -0.359 1.956
H 1.664 -1.718 -1.834
H -0.675 -0.818 -1.631
N -2.766 0.343 2.390
C 0.199 -0.388 -1.133
H 3.626 -0.202 -1.567

Structure: CC/C=N/C(=O)CN

18
C5H10N2O
C -0.257 1.456 0.560
C -1.419 -0.859 -1.560
H 1.699 1.952 -0.074
O -0.660 -1.505 0.630
C 1.819 0.894 1.804
H -0.783 -0.211 -2.170
H 2.888 0.713 1.714
N -1.311 -2.225 -2.018
C -1.038 -0.625 -0.109
H -2.436 -0.494 -1.702
C 1.197 1.121 0.425
H -0.383 -2.575 -1.819
H -0.492 2.451 0.936
H -1.937 -2.810 -1.481
H 1.358 0.032 2.283
H 1.325 0.231 -0.189
N -1.245 0.692 0.324
H 1.676 1.762 2.446

Structure: CC/C=N\C(=O)CN

29
C11H13N3OS
C 1.694 1.774 -0.971
H -2.717 -1.918 2.229
S 1.710 0.187 -1.908
C -0.109 -1.719 -0.917
C 0.352 -0.415 -0.985
N -5.012 -2.046 0.138
N -1.721 -3.282 0.030
H -2.726 0.738 1.800
H 2.539 2.659 0.765
H 0.380 -2.519 -1.458
H 4.414 2.425 -0.881
C -1.230 -1.987 -0.128
H -1.318 -3.943 -0.614
H 4.283 0.668 -0.774
H -0.341 2.454 -1.298
H -2.727 -3.355 0.025
N -1.364 0.337 0.486
H 0.190 2.578 0.382
C -4.149 -1.596 0.763
C 0.243 1.963 -0.516
H 2.391 0.913 0.863
H 1.991 2.547 -1.678
C 2.671 1.734 0.198
C -1.801 -0.918 0.574
C 4.123 1.598 -0.231
O -3.266 0.051 2.226
C -2.970 -1.117 1.527
C -0.314 0.590 -0.281
H 4.785 1.602 0.633

Structure: CC[C@@H]1Cc2nc([C@@H](O)C#N)c(N)cc2S1